## Vibrations (computed, gas phase, harmonic)

### C[C@@H](CCF)C1CC1, C7H13F

Frequencies (harmonic, cm-1): 65, 91, 149, 189, 228, 261, 282, 329, 438, 451, 555, 739, 802, 831, 858, 870, 941, 958, 980, 1011, 1040, 1056, 1079, 1088, 1137, 1141, 1161, 1204, 1216, 1225, 1268, 1282, 1328, 1342, 1399, 1412, 1425, 1439, 1475, 1476, 1503, 1506, 1518, 1523, 3020, 3028, 3033, 3065, 3075, 3102, 3117, 3123, 3132, 3139, 3145, 3226, 3239
Zero-point energy: 495 kJ/mol
Entropy at 298.15 K (vibrations below 60 cm^-1 counted as 60): 386.7 J/(mol K)
Rotational constants (GHz): 2.510, 1.566, 1.116

### C[C@@H](CCF)N(C)C, C6H14FN

Frequencies (harmonic, cm-1): 60, 91, 113, 170, 219, 253, 269, 276, 312, 356, 384, 436, 522, 560, 757, 814, 921, 965, 999, 1034, 1072, 1080, 1114, 1121, 1133, 1182, 1196, 1221, 1274, 1296, 1314, 1328, 1376, 1403, 1412, 1430, 1444, 1472, 1489, 1496, 1499, 1510, 1511, 1520, 1526, 1528, 2955, 2963, 3024, 3040, 3047, 3062, 3071, 3077, 3090, 3115, 3118, 3121, 3123, 3135
Zero-point energy: 523 kJ/mol
Entropy at 298.15 K (vibrations below 60 cm^-1 counted as 60): 405.3 J/(mol K)
Rotational constants (GHz): 3.057, 1.114, 0.989

### C[C@@H](CCF)[N+](=O)[O-], C4H8FNO2

Frequencies (harmonic, cm-1): 27, 59, 130, 184, 234, 273, 308, 358, 515, 525, 643, 742, 834, 873, 904, 984, 1022, 1081, 1135, 1148, 1170, 1250, 1290, 1340, 1357, 1396, 1414, 1427, 1430, 1465, 1500, 1511, 1530, 1612, 3053, 3062, 3065, 3113, 3123, 3130, 3140, 3148
Zero-point energy: 338 kJ/mol
Entropy at 298.15 K (vibrations below 60 cm^-1 counted as 60): 384.4 J/(mol K)
Rotational constants (GHz): 2.751, 1.482, 1.276

### C[C@@H](CCN(C)C)C(=O)OO, C7H15NO3

Frequencies (harmonic, cm-1): 38, 67, 92, 112, 160, 188, 229, 240, 248, 258, 301, 353, 382, 405, 421, 435, 472, 499, 577, 608, 731, 812, 847, 908, 934, 944, 990, 1013, 1040, 1071, 1091, 1114, 1128, 1157, 1188, 1198, 1236, 1265, 1307, 1315, 1342, 1379, 1396, 1416, 1422, 1445, 1472, 1486, 1492, 1496, 1500, 1503, 1506, 1509, 1516, 1521, 1788, 2940, 2944, 2949, 3038, 3051, 3054, 3076, 3078, 3094, 3104, 3124, 3131, 3142, 3145, 3492
Zero-point energy: 592 kJ/mol
Entropy at 298.15 K (vibrations below 60 cm^-1 counted as 60): 458.0 J/(mol K)
Rotational constants (GHz): 1.227, 1.003, 0.755